Computed electron affinities of radicals (isolated molecules, 298.15 K, ±0.6 kcal/mol)

radical: anion | electron affinity (kcal/mol)
N#C[CH]NS(=O)(=O)c1cccc(C2CC2)c1: N#C[CH-]NS(=O)(=O)c1cccc(C2CC2)c1 | 49.4
N#C[CH]NS(=O)(=O)c1cccc(N)c1: N#C[CH-]NS(=O)(=O)c1cccc(N)c1 | 50.7
N#C[CH]NS(=O)(=O)c1cccc(Cl)c1: N#C[CH-]NS(=O)(=O)c1cccc(Cl)c1 | 51.5
N#C[CH]NS(=O)(=O)c1cccc(C(=O)O)c1: N#C[CH-]NS(=O)(=O)c1cccc(C(=O)O)c1 | 52.1
N#C[CH]NS(=O)(=O)c1cccc(C#N)c1: N#C[CH-]NS(=O)(=O)c1cccc(C#N)c1 | 55.7
N#CCNS(=O)(=O)c1cccc([NH])c1: N#CCNS(=O)(=O)c1cccc([NH-])c1 | 59.1
Cc1cccc(S(=O)(=O)[N]Cc2ccccc2)c1: Cc1cccc(S(=O)(=O)[N-]Cc2ccccc2)c1 | 75.9
N#CC[N]S(=O)(=O)c1cccc(N)c1: N#CC[N-]S(=O)(=O)c1cccc(N)c1 | 84.2
N#CC[N]S(=O)(=O)c1cccc(C2CC2)c1: N#CC[N-]S(=O)(=O)c1cccc(C2CC2)c1 | 84.9
N#CC[N]S(=O)(=O)c1cccc(Cl)c1: N#CC[N-]S(=O)(=O)c1cccc(Cl)c1 | 90.0
N#CC[N]S(=O)(=O)c1cccc(C(=O)O)c1: N#CC[N-]S(=O)(=O)c1cccc(C(=O)O)c1 | 93.0
N#CC[N]S(=O)(=O)c1cccc(C#N)c1: N#CC[N-]S(=O)(=O)c1cccc(C#N)c1 | 94.5
N#CCNS(=O)(=O)c1cccc(C([O])=O)c1: N#CCNS(=O)(=O)c1cccc(C(=O)[O-])c1 | 97.2